Effects of one substituent, computed (isolated molecules, 298.15 K, from a machine-learned potential, ±1.9 kJ/mol)

Bond dissociation enthalpy:

substituent,molecule,product,bond dissociation enthalpy (kJ/mol)
vinyl,C=CCC#CCC1CC1,C=C[CH]C#CCC1CC1 + [H],327.4
ethynyl,C#CCC#CCC1CC1,C#C[CH]C#CCC1CC1 + [H],335.9
cyano,N#CCC#CCC1CC1,N#C[CH]C#CCC1CC1 + [H],347.8
mercapto,SCC#CCC1CC1,S[CH]C#CCC1CC1 + [H],351.9
chloro,ClCC#CCC1CC1,Cl[CH]C#CCC1CC1 + [H],363.5
benzyl,C(#CCC1CC1)CCc1ccccc1,C(#CCC1CC1)[CH]Cc1ccccc1 + [H],369.7
aminomethyl,NCCC#CCC1CC1,NC[CH]C#CCC1CC1 + [H],374.5
H,CC#CCC1CC1,[CH2]C#CCC1CC1 + [H],379.5

Proton affinity:

substituent,molecule,product,proton affinity (kJ/mol)
nitro,CCNC(=O)NC[N+](=O)[O-],CCNC(=[OH+])NC[N+](=O)[O-],878.1
hydroxy,CCNC(=O)NCO,CCNC(=[OH+])NCO,911.4
formyl,CCNC(=O)NCC=O,CCNC(=[OH+])NCC=O,914.8
H,CCNC(=O)NC,CCNC(=[OH+])NC,917.7
ethynyl,C#CCNC(=O)NCC,C#CCNC(=[OH+])NCC,921.4
methyl,CCNC(=O)NCC,CCNC(=[OH+])NCC,924.6
methoxy,CCNC(=O)NCOC,CCNC(=[OH+])NCOC,926.0
carboxy,CCNC(=O)NCC(=O)O,CCNC(=[OH+])NCC(=O)O,927.1

substituent,molecule,product,proton affinity (kJ/mol)
fluoro,Cc1c[nH]c(F)n1,Cc1c[nH]c(F)[nH+]1,917.6
chloro,Cc1c[nH]c(Cl)n1,Cc1c[nH]c(Cl)[nH+]1,935.4
mercapto,Cc1c[nH]c(S)n1,Cc1c[nH]c(S)[nH+]1,956.3
ethynyl,C#Cc1nc(C)c[nH]1,C#Cc1[nH]cc(C)[nH+]1,958.3
hydroxymethyl,Cc1c[nH]c(CO)n1,Cc1c[nH]c(CO)[nH+]1,975.6
cyclopropyl,Cc1c[nH]c(C2CC2)n1,Cc1c[nH]c(C2CC2)[nH+]1,984.1
phenyl,Cc1c[nH]c(-c2ccccc2)n1,Cc1c[nH]c(-c2ccccc2)[nH+]1,984.1
dimethylamino,Cc1c[nH]c(N(C)C)n1,Cc1c[nH]c(N(C)C)[nH+]1,1003.2